**Bond lengths and angles, computed (isolated molecules, atoms numbered as in the SMILES, hydrogens last)**

**C=C(C)CO/C=C/OC(F)(F)F**

bond,length (Å)
C1=C2,1.333
C2-C3,1.497
C2-C4,1.505
C4-O5,1.426
O5-C6,1.348
C6=C7,1.332
C7-O8,1.400
O8-C9,1.345
C9-F10,1.333
C9-F11,1.337
C9-F12,1.320

angle,value (degrees)
C1-C2-C3,123.4
C1-C2-C4,120.3
C3-C2-C4,116.3
C2-C4-O5,113.5
C4-O5-C6,116.9
O5-C6-C7,127.5
C6-C7-O8,116.9
C7-O8-C9,114.7
O8-C9-F10,112.6
O8-C9-F11,112.3
O8-C9-F12,108.0
F10-C9-F11,106.9
F10-C9-F12,108.5
F11-C9-F12,108.4

**CC(C)(C)c1c(/N=N/c2cnccn2)nnnc1S(N)(=O)=O**

bond,length (Å)
C1-C2,1.540
C2-C3,1.534
C2-C4,1.533
C2-C5,1.533
C5:C6,1.407
C6-N7,1.425
N7=N8,1.246
N8-C9,1.425
C9:C10,1.392
C10:N11,1.332
N11:C12,1.333
C12:C13,1.394
C13:N14,1.330
C6:N15,1.333
N15:N16,1.311
N16:N17,1.313
N17:C18,1.337
C18-S19,1.812
S19-N20,1.618
S19=O21,1.421
S19=O22,1.426
C18:C5,1.401
N14:C9,1.329

angle,value (degrees)
C1-C2-C3,109.3
C1-C2-C4,106.2
C1-C2-C5,110.2
C3-C2-C4,109.9
C3-C2-C5,108.6
C4-C2-C5,112.5
C2-C5-C6,122.1
C2-C5-C18,128.5
C6-C5-C18,109.3
C5-C6-N7,120.5
C5-C6-N15,124.9
N7-C6-N15,114.3
C6-N7-N8,113.1
N7-N8-C9,112.8

**CC(C)(C)[C@H]1N[C@H]1S(C)(=O)=O**

bond,length (Å)
C1-C2,1.528
C2-C3,1.525
C2-C4,1.532
C2-C5,1.520
C5-N6,1.465
N6-C7,1.463
C7-S8,1.788
S8-C9,1.763
S8=O10,1.434
S8=O11,1.435
C7-C5,1.487

angle,value (degrees)
C1-C2-C3,110.4
C1-C2-C4,109.7
C1-C2-C5,108.2
C3-C2-C4,108.3
C3-C2-C5,114.3
C4-C2-C5,105.9
C2-C5-N6,120.5
C2-C5-C7,131.1
N6-C5-C7,59.4
C5-N6-C7,61.0
N6-C7-S8,118.7
N6-C7-C5,59.6
S8-C7-C5,130.0
C7-S8-C9,105.0

**FC(F)(F)c1snnc1Oc1cccc2ccccc12**

bond,length (Å)
F1-C2,1.336
C2-F3,1.332
C2-F4,1.337
C2-C5,1.489
C5:S6,1.688
S6:N7,1.665
N7:N8,1.294
N8:C9,1.357
C9-O10,1.340
O10-C11,1.400
C11:C12,1.363
C12:C13,1.412
C13:C14,1.370
C14:C15,1.417
C15:C16,1.417
C16:C17,1.371
C17:C18,1.412
C18:C19,1.371
C19:C20,1.416
C9:C5,1.376
C20:C11,1.415
C20:C15,1.419

angle,value (degrees)
F1-C2-F3,107.3
F1-C2-F4,107.6
F1-C2-C5,111.4
F3-C2-F4,107.7
F3-C2-C5,112.0
F4-C2-C5,110.7
C2-C5-S6,125.8
C2-C5-C9,127.0
S6-C5-C9,107.2
C5-S6-N7,93.0
S6-N7-N8,112.3
N7-N8-C9,112.9
N8-C9-O10,122.2
N8-C9-C5,114.5